# Reaction energies, computed (gas phase, 298.15 K, ±0.7 kcal/mol)

| reaction | type | ΔH (kcal/mol) | Gibbs energy of reaction (kcal/mol) |
| --- | --- | --- | --- |
| O=[N+]([O-])c1nccc(CO)n1 + 3 [H][H] (hydrogen) → Nc1nccc(CO)n1 + 2 O (water) | reduction of the nitro group with hydrogen | -127.0 | -123.5 |
| O=[N+]([O-])c1nccc(O)n1 + ClCl (chlorine) → O=[N+]([O-])c1ncc(Cl)c(O)n1 + Cl (hydrogen chloride) | chlorination of the aromatic ring | -25.0 | -24.5 |
| O=[N+]([O-])c1nccc(S)n1 + ClCl (chlorine) → O=[N+]([O-])c1ncc(Cl)c(S)n1 + Cl (hydrogen chloride) | chlorination of the aromatic ring | -26.8 | -26.2 |